# Bonds broken and formed (computed, gas phase, 298.15 K, bond dissociation enthalpies in kcal/mol, machine-learned potential, ±0.5 kcal/mol)

O=C(O)C1CCC1O + chlorine (ClCl) -> O=C(O)Cl + OC1CCC1Cl; broken C-C in O=C(O)C1CCC1O 95.3, Cl-Cl in chlorine (ClCl) 57.8; formed C-Cl in O=C(O)Cl 84.1, C-Cl in OC1CCC1Cl 87.9; ΔH 153.1 - 172.0 = -18.9 kcal/mol